## Conformers of NNC(=O)NBr, calculated (gas phase, atoms numbered as in the SMILES, hydrogens last, ±0.004 eV)

conformer: shape | energy above the lowest (eV)
- 1: H7-N1-N2-C3 78°; N1-N2-C3-O4 -10°; N2-C3-N5-Br6 30° | 0.000
- 2: H7-N1-N2-C3 141°; N1-N2-C3-O4 170°; N2-C3-N5-Br6 -156° | 0.074
- 3: H7-N1-N2-C3 25°; N1-N2-C3-O4 11°; N2-C3-N5-Br6 -166° | 0.085
- 4: H7-N1-N2-C3 85°; N1-N2-C3-O4 155°; N2-C3-N5-Br6 -58° | 0.139
- 5: H7-N1-N2-C3 86°; N1-N2-C3-O4 161°; N2-C3-N5-Br6 -163° | 0.186

10
NNC(=O)NBr conformer 1, 0.000 eV
N 0.14 1.76 -0.73
N -0.24 0.41 -0.57
C 0.21 -0.28 0.51
O 1.06 0.12 1.27
N -0.42 -1.51 0.77
Br -1.13 -2.49 -0.65
H 1.08 1.77 -1.09
H 0.19 2.17 0.20
H -1.09 0.15 -1.02
H 0.20 -2.10 1.30

10
NNC(=O)NBr conformer 2, 0.074 eV
N 0.34 1.38 -0.43
N 0.51 0.03 -0.79
C -0.12 -0.96 -0.05
O -0.15 -2.11 -0.43
N -0.72 -0.48 1.11
Br -0.98 -1.72 2.45
H 1.22 1.86 -0.54
H -0.36 1.82 -1.01
H 0.62 -0.21 -1.76
H -0.35 0.40 1.44

10
NNC(=O)NBr conformer 3, 0.085 eV
N -1.66 -0.99 0.20
N -0.83 0.15 0.11
C 0.53 -0.06 -0.06
O 1.02 -1.13 -0.30
N 1.24 1.13 0.15
Br 3.00 1.09 -0.44
H -1.09 -1.76 0.55
H -1.92 -1.25 -0.74
H -1.09 0.86 0.77
H 0.79 1.95 -0.24

10
NNC(=O)NBr conformer 4, 0.139 eV
N 0.24 -0.87 -1.36
N 0.36 0.44 -0.87
C 0.33 0.77 0.45
O 0.85 1.77 0.90
N -0.28 -0.17 1.31
Br -2.07 -0.61 0.91
H -0.74 -1.10 -1.44
H 0.65 -1.52 -0.69
H 0.95 1.04 -1.42
H -0.31 0.26 2.23